Conformers, calculated (isolated molecules, atoms numbered as in the SMILES, hydrogens last, machine-learned potential, ±0.004 eV):

O=C(CC1CCC1)[C@H](O)F

conformer,shape,relative energy (eV)
1,O1-C2-C3-C4 8°; C2-C3-C4-C5 69°; O1-C2-C8-O9 9°; C2-C8-O9-H21 -19°; hydrogen bond O9-H···O1 2.04 Å,0.000
2,O1-C2-C3-C4 -98°; C2-C3-C4-C5 -74°; O1-C2-C8-O9 8°; C2-C8-O9-H21 -19°; hydrogen bond O9-H···O1 2.03 Å,0.030
3,O1-C2-C3-C4 82°; C2-C3-C4-C5 -65°; O1-C2-C8-O9 5°; C2-C8-O9-H21 -16°; hydrogen bond O9-H···O1 2.03 Å,0.037
4,O1-C2-C3-C4 -5°; C2-C3-C4-C5 -173°; O1-C2-C8-O9 8°; C2-C8-O9-H21 -19°; hydrogen bond O9-H···O1 2.04 Å,0.038
5,O1-C2-C3-C4 -81°; C2-C3-C4-C5 -47°; O1-C2-C8-O9 11°; C2-C8-O9-H21 -21°; hydrogen bond O9-H···O1 2.04 Å,0.058

CC[C@]1(OC(F)(F)F)Oc2c(F)nnnc2[C@H](S(N)(=O)=O)O1

conformer,shape,relative energy (eV)
1,C1-C2-C3-O4 -49°; C2-C3-O4-C5 -76°; C3-O4-C5-F6 165°; C16-C17-S18-N19 70°; C17-S18-N19-H29 78°; hydrogen bond N19-H···N15 2.26 Å,0.000
2,C1-C2-C3-O4 62°; C2-C3-O4-C5 54°; C3-O4-C5-F6 47°; C16-C17-S18-N19 70°; C17-S18-N19-H29 -56°; hydrogen bond N19-H···N15 2.26 Å,0.047
3,C1-C2-C3-O4 176°; C2-C3-O4-C5 49°; C3-O4-C5-F6 46°; C16-C17-S18-N19 75°; C17-S18-N19-H29 -86°,0.077
4,C1-C2-C3-O4 62°; C2-C3-O4-C5 54°; C3-O4-C5-F6 -75°; C16-C17-S18-N19 75°; C17-S18-N19-H29 138°,0.094
5,C1-C2-C3-O4 -50°; C2-C3-O4-C5 -77°; C3-O4-C5-F6 166°; C16-C17-S18-N19 -38°; C17-S18-N19-H29 -124°,0.120